Calculated electron affinities of radicals (gas phase, 298.15 K, from a machine-learned potential, ±0.6 kcal/mol)

| radical | anion | electron affinity (kcal/mol) |
| --- | --- | --- |
| CC(=O)ON1CCC(C(C)C)[CH]C1=O | CC(=O)ON1CCC(C(C)C)[CH-]C1=O | 40.9 |
| CC(=O)ON1CC[C](C(N)=O)CC1=O | CC(=O)ON1CC[C-](C(N)=O)CC1=O | 44.5 |
| CC(=O)ON1CCC(C(C)(C)C)[CH]C1=O | CC(=O)ON1CCC(C(C)(C)C)[CH-]C1=O | 47.4 |
| CC(=O)ON1CC[C](C(C)=O)CC1=O | CC(=O)ON1CC[C-](C(C)=O)CC1=O | 47.5 |
| CC(=O)ON1CCC(C2CC2)[CH]C1=O | CC(=O)ON1CCC(C2CC2)[CH-]C1=O | 48.1 |
| CC(=O)ON1CC[C](C(=O)O)CC1=O | CC(=O)ON1CC[C-](C(=O)O)CC1=O | 48.4 |
| CC(=O)ON1CCC(C(C)=O)[CH]C1=O | CC(=O)ON1CCC(C(C)=O)[CH-]C1=O | 48.9 |
| [CH2]C(=O)ON1CCC(C(C)C)CC1=O | [CH2-]C(=O)ON1CCC(C(C)C)CC1=O | 49.0 |
| [CH2]C(=O)ON1CCC(C2CC2)CC1=O | [CH2-]C(=O)ON1CCC(C2CC2)CC1=O | 49.0 |
| [CH2]C(=O)ON1CCC(C(C)(C)C)CC1=O | [CH2-]C(=O)ON1CCC(C(C)(C)C)CC1=O | 49.1 |
| CC(=O)ON1CCC(C(=O)O)[CH]C1=O | CC(=O)ON1CCC(C(=O)O)[CH-]C1=O | 49.4 |
| [CH2]C(=O)ON1CCC(C(=O)O)CC1=O | [CH2-]C(=O)ON1CCC(C(=O)O)CC1=O | 52.2 |
| [CH2]C(=O)ON1CCC(C(C)=O)CC1=O | [CH2-]C(=O)ON1CCC(C(C)=O)CC1=O | 52.6 |
| [CH2]C(=O)ON1CCC(C(N)=O)CC1=O | [CH2-]C(=O)ON1CCC(C(N)=O)CC1=O | 53.2 |
| [CH2]C(=O)C1CCN(OC(C)=O)C(=O)C1 | [CH2-]C(=O)C1CCN(OC(C)=O)C(=O)C1 | 53.4 |
| CC(=O)ON1CCC(C(N)=O)[CH]C1=O | CC(=O)ON1CCC(C(N)=O)[CH-]C1=O | 58.6 |
| CC(=O)ON1CCC(C([NH])=O)CC1=O | CC(=O)ON1CCC(C([NH-])=O)CC1=O | 76.3 |
| CC(=O)ON1CCC(C([O])=O)CC1=O | CC(=O)ON1CCC(C(=O)[O-])CC1=O | 89.5 |